Computed conformers of O/C(=C/Br)CC1CCC1 (isolated molecules, atoms numbered as in the SMILES, hydrogens last, ±0.004 eV)

conformer: shape | relative energy (eV)
1: H10-O1-C2-C3 -2°; O1-C2-C5-C6 -71°; C2-C5-C6-C7 -175° | 0.000
2: H10-O1-C2-C3 -2°; O1-C2-C5-C6 -81°; C2-C5-C6-C7 175° | 0.018
3: H10-O1-C2-C3 -1°; O1-C2-C5-C6 -69°; C2-C5-C6-C7 -72° | 0.019
4: H10-O1-C2-C3 0°; O1-C2-C5-C6 -84°; C2-C5-C6-C7 54° | 0.034
5: H10-O1-C2-C3 175°; O1-C2-C5-C6 -70°; C2-C5-C6-C7 -70° | 0.055